Heats of reaction (calculated, gas phase, 298.15 K, from a machine-learned potential, ±0.7 kcal/mol)

{"reaction": "CC(=O)CNC(=O)CC(C)=O + hydroxylamine, NO ⇌ CC(=O)CC(=O)NCC(C)=NO + water, O", "reaction_enthalpy_kcal_per_mol": -10.0, "delta_g_kcal_per_mol": -7.8, "log10_k": 5.7}
{"reaction": "CC(=O)CNC(=O)CC(C)=O + methane, C ⇌ acetaldehyde, CC=O + CCNC(=O)CC(C)=O", "reaction_enthalpy_kcal_per_mol": 9.1, "delta_g_kcal_per_mol": 6.9, "log10_k": -5.1}
{"reaction": "CC(=O)CNC(=O)CC(F)(F)F + hydrogen cyanide, C#N ⇌ CC(O)(C#N)CNC(=O)CC(F)(F)F", "reaction_enthalpy_kcal_per_mol": -10.6, "delta_g_kcal_per_mol": 2.4, "log10_k": -1.8}
{"reaction": "CC(=O)CNC(=O)CC(F)(F)F + water, O ⇌ CC(=O)CN + O=C(O)CC(F)(F)F", "reaction_enthalpy_kcal_per_mol": 8.5, "delta_g_kcal_per_mol": 6.5, "log10_k": -4.7}
{"reaction": "CC(=O)CNC(=O)CC(N)=O + methylamine, CN ⇌ CN=C(C)CNC(=O)CC(N)=O + water, O", "reaction_enthalpy_kcal_per_mol": -2.2, "delta_g_kcal_per_mol": -0.8, "log10_k": 0.6}
{"reaction": "CC(=O)CNC(=O)CC(N)=O + hydrogen cyanide, C#N ⇌ CC(O)(C#N)CNC(=O)CC(N)=O", "reaction_enthalpy_kcal_per_mol": -12.7, "delta_g_kcal_per_mol": 0.1, "log10_k": -0.1}